## Calculated reaction thermochemistry (isolated molecules, 298.15 K, machine-learned potential, ±3 kJ/mol)

| reaction | type | heat of reaction (kJ/mol) |
| --- | --- | --- |
| C=CC(C#N)OCC=COC(C)=O + Cl (hydrogen chloride) ⇌ CC(=O)OC=CCOC(C#N)CCCl | addition of hydrogen chloride to the C=C bond | -68 |
| C#Cc1ccoc1Br + ClCl (chlorine) ⇌ C#Cc1cc(Cl)oc1Br + Cl (hydrogen chloride) | chlorination of the aromatic ring | -107 |
| C=Cc1cc(C(=O)O)cc(Br)n1 + C (methane) ⇌ C=Cc1cc(C)cc(Br)n1 + O=CO (formic acid) | exchange of groups with methane | 28 |
| COC(=O)c1cnc(C(=O)O)nc1 + C (methane) ⇌ COC(=O)c1cnc(C)nc1 + O=CO (formic acid) | exchange of groups with methane | 5 |
| C=Cc1cccc2cc(C#N)[nH]c12 + C (methane) ⇌ C=C (ethylene) + Cc1cccc2cc(C#N)[nH]c12 | exchange of groups with methane | 26 |
| Clc1coc(Cc2ccccc2)n1 + O[N+](=O)[O-] (nitric acid) ⇌ O=[N+]([O-])c1oc(Cc2ccccc2)nc1Cl + O (water) | nitration of the aromatic ring with nitric acid | -88 |
| NCc1ccc2cc(C(F)(F)F)oc2c1 + ClCl (chlorine) ⇌ NCc1ccc2cc(C(F)(F)F)oc2c1Cl + Cl (hydrogen chloride) | chlorination of the aromatic ring | -115 |